Reaction energies, calculated (gas phase, 298.15 K, ±2 kJ/mol)

| reaction | type | heat of reaction (kJ/mol) |
| --- | --- | --- |
| CC(O)COC(=O)CO → C=CCOC(=O)CO + water, O | reverse of the addition of water to the C=C bond | 58 |
| allyl alcohol, C=CCO + O=C(O)CO → C=CCOC(=O)CO + water, O | reverse of the hydrolysis of the C(=O)-O bond | -17 |
| O=C(CO)OCC(Br)CBr → C=CCOC(=O)CO + bromine, BrBr | reverse of the addition of bromine to the C=C bond | 119 |
| C=CCOC(C)=O + methanol, CO → C=CCOC(=O)CO + methane, C | reverse of the exchange of groups with methane | -22 |
| O=C(CO)OCCCCl → C=CCOC(=O)CO + hydrogen chloride, Cl | reverse of the addition of hydrogen chloride to the C=C bond | 68 |
| C=CCOC(=O)C(O)Cl + hydrogen chloride, Cl → C=CCOC(=O)CO + chlorine, ClCl | reverse of the chlorination of a saturated carbon | 125 |
| O=C(CO)OCCCBr → C=CCOC(=O)CO + hydrogen bromide, Br | reverse of the addition of hydrogen bromide to the C=C bond | 77 |
| CC(Cl)COC(=O)CO → C=CCOC(=O)CO + hydrogen chloride, Cl | reverse of the addition of hydrogen chloride to the C=C bond | 74 |
| ONc1cscc1Cl + hydrogen chloride, Cl → ONc1ccsc1 + chlorine, ClCl | reverse of the chlorination of the aromatic ring | 118 |
| O=[N+]([O-])c1sccc1NO + water, O → ONc1ccsc1 + nitric acid, O[N+](=O)[O-] | reverse of the nitration of the aromatic ring with nitric acid | 125 |
| O=[N+]([O-])c1cc(NO)cs1 + water, O → ONc1ccsc1 + nitric acid, O[N+](=O)[O-] | reverse of the nitration of the aromatic ring with nitric acid | 111 |
| ONc1csc(Cl)c1 + hydrogen chloride, Cl → ONc1ccsc1 + chlorine, ClCl | reverse of the chlorination of the aromatic ring | 106 |
| O=C1CCC1S(=O)(=O)CCl + hydrogen chloride, Cl → CS(=O)(=O)C1CCC1=O + chlorine, ClCl | reverse of the chlorination of a saturated carbon | 95 |
| CS(=O)(=O)C1C(=O)CC1Cl + hydrogen chloride, Cl → CS(=O)(=O)C1CCC1=O + chlorine, ClCl | reverse of the chlorination of a saturated carbon | 114 |
| CS(=O)(=O)C1CCC1O → CS(=O)(=O)C1CCC1=O + hydrogen, [H][H] | reverse of the hydrogenation of the C=O bond | 69 |
| CS(=O)(=O)C1CCC1=NO + water, O → CS(=O)(=O)C1CCC1=O + hydroxylamine, NO | reverse of the oxime formation | 37 |
| CS(=O)(=O)C1CCC1(O)C#N → CS(=O)(=O)C1CCC1=O + hydrogen cyanide, C#N | reverse of the addition of hydrogen cyanide to the carbonyl group | 47 |
| CN=C1CCC1S(C)(=O)=O + water, O → CS(=O)(=O)C1CCC1=O + methylamine, CN | reverse of the imine formation with methylamine | 12 |
| COC1(O)CCC1S(C)(=O)=O → CS(=O)(=O)C1CCC1=O + methanol, CO | reverse of the addition of methanol to the carbonyl group | 46 |
| CS(=O)(=O)C1CCC1(O)O → CS(=O)(=O)C1CCC1=O + water, O | reverse of the hydration of the carbonyl group | 27 |
| CC(=O)N=CC(C)O → C=CC=NC(C)=O + water, O | reverse of the addition of water to the C=C bond | 43 |
| C=CC=NC=O + ethane, CC → C=CC=NC(C)=O + methane, C | reverse of the exchange of groups with methane | -44 |
| CC(=O)N=CCCO → C=CC=NC(C)=O + water, O | reverse of the addition of water to the C=C bond | 33 |
| CC(=O)N=CC(C)Cl → C=CC=NC(C)=O + hydrogen chloride, Cl | reverse of the addition of hydrogen chloride to the C=C bond | 53 |
| CC(=O)N=CC(C)Br → C=CC=NC(C)=O + hydrogen bromide, Br | reverse of the addition of hydrogen bromide to the C=C bond | 62 |
| CCC=NC(C)=O → C=CC=NC(C)=O + hydrogen, [H][H] | reverse of the hydrogenation of the C=C bond | 117 |
| C=CCNC(C)=O → C=CC=NC(C)=O + hydrogen, [H][H] | reverse of the hydrogenation of the C=N bond | 121 |
| CC(=O)N=CC1CC=CCC1 → C=CC=NC(C)=O + 1,3-butadiene, C=CC=C | reverse of the Diels-Alder reaction with 1,3-butadiene | 155 |
| acetylene, C#C + CCCCC1CC1 → C#CCCCC1CC1 + methane, C | reverse of the exchange of groups with methane | -32 |
| C#CCCCCCC → C#CCCCC1CC1 + hydrogen, [H][H] | reverse of the opening of the three-membered ring with hydrogen | 148 |
| ethylacetylene, C#CCC + ethylcyclopropane, CCC1CC1 → C#CCCCC1CC1 + methane, C | reverse of the exchange of groups with methane | -14 |
| C#CCCC(Cl)C1CC1 + hydrogen chloride, Cl → C#CCCCC1CC1 + chlorine, ClCl | reverse of the chlorination of a saturated carbon | 135 |
| C=CCCCC1CC1 → C#CCCCC1CC1 + hydrogen, [H][H] | reverse of the hydrogenation of the C#C bond to C=C | 165 |
| C#CCCCC1CC1Cl + hydrogen chloride, Cl → C#CCCCC1CC1 + chlorine, ClCl | reverse of the chlorination of a saturated carbon | 122 |
| C#CCCCC(C)C → C#CCCCC1CC1 + hydrogen, [H][H] | reverse of the opening of the three-membered ring with hydrogen | 155 |
| CC(COCCl)OO + hydrogen chloride, Cl → COCC(C)OO + chlorine, ClCl | reverse of the chlorination of a saturated carbon | 130 |
| ethane, CC + COCCOO → COCC(C)OO + methane, C | reverse of the exchange of groups with methane | -28 |
| CCOC + CCOO → COCC(C)OO + methane, C | reverse of the exchange of groups with methane | -27 |
| COCC(C)O + dimethyl sulfoxide, CS(C)=O → COCC(C)OO + dimethyl sulfide, CSC | reverse of the oxidation of dimethyl sulfide by the hydroperoxide | 194 |
| COCC(C)O + water, O → COCC(C)OO + hydrogen, [H][H] | reverse of the reduction of the hydroperoxide with hydrogen | 321 |
| COCC(C)(Cl)OO + hydrogen chloride, Cl → COCC(C)OO + chlorine, ClCl | reverse of the chlorination of a saturated carbon | 140 |
| COCC(C)=O + water, O → COCC(C)OO | reverse of the loss of water from the hydroperoxide | 250 |